## Tautomeric equilibria, calculated (gas phase, 298.15 K, machine-learned potential, ±0.3 kcal/mol)

tautomer A	tautomer B	ΔH (A to B) (kcal/mol)	ΔG (A to B) (kcal/mol)	B at equilibrium (%)
CC(=O)OC=NN	C=C(O)OC=NN	25.5	25.9	<1